Distorted molecules: computed positions (Å), relaxed positions (Å), forces (kcal/mol/Å, ±0.2) and work on the way back, half of force times distance (kcal/mol); atoms in the order of the SMILES, hydrogens last

C#CCOCOCC1CC1

{"atoms": ["C", "C", "C", "O", "C", "O", "C", "C", "C", "C", "H", "H", "H", "H", "H", "H", "H", "H", "H", "H", "H", "H"],
 "positions": [[2.69, -2.388, -2.347], [2.309, -1.433, -1.71], [1.696, -0.376, -0.992], [1.611, -0.601, 0.488], [0.694, -1.545, 0.772], [-0.645, -1.143, 0.417], [-1.105, -0.149, 1.207], [-0.881, 1.213, 0.731], [-1.653, 1.68, -0.436], [-1.914, 2.29, 0.851], [3.153, -3.204, -2.888], [0.822, -0.077, -1.322], [2.373, 0.616, -1.033], [0.869, -1.806, 1.816], [0.892, -2.47, 0.175], [-0.756, -0.305, 2.279], [-2.216, -0.304, 1.228], [0.245, 1.494, 0.792], [-1.12, 2.223, -1.14], [-2.34, 1.049, -0.927], [-1.549, 3.273, 1.116], [-2.799, 1.961, 1.309]],
 "relaxed_positions": [[2.717, -2.399, -2.335], [2.277, -1.459, -1.723], [1.729, -0.324, -0.973], [1.635, -0.584, 0.42], [0.687, -1.574, 0.73], [-0.619, -1.216, 0.41], [-1.154, -0.167, 1.212], [-0.861, 1.208, 0.691], [-1.64, 1.699, -0.494], [-1.915, 2.264, 0.872], [3.105, -3.224, -2.879], [0.749, -0.059, -1.375], [2.389, 0.535, -1.071], [0.8, -1.737, 1.803], [0.891, -2.487, 0.171], [-0.789, -0.277, 2.239], [-2.233, -0.323, 1.217], [0.167, 1.529, 0.77], [-1.136, 2.33, -1.21], [-2.369, 1.023, -0.915], [-1.593, 3.272, 1.081], [-2.834, 1.972, 1.358]],
 "forces": [[11.6, -6.2, -3.4], [3.0, -31.7, -16.4], [129.6, 58.9, 88.0], [28.0, 29.4, -48.7], [-22.7, -47.0, -24.5], [55.4, -51.4, -14.1], [-63.1, 4.7, 70.2], [74.4, 18.9, 0.4], [12.2, -3.1, -23.1], [13.3, 7.5, 27.1], [-9.4, 13.7, 8.6], [-104.1, 22.6, -39.0], [-29.1, -52.0, -0.1], [-17.1, 6.2, 6.1], [-9.6, 12.9, 6.8], [-6.0, 7.6, -23.8], [13.8, 4.0, 4.9], [-50.6, -2.7, -5.5], [21.5, 25.8, -26.1], [-20.8, -17.8, 0.7], [-5.9, 0.0, -5.4], [-24.4, -0.3, 17.3]],
 "work": [[0.2], [0.5], [4.5], [2.2], [1.3], [2.6], [1.7], [0.7], [0.7], [0.2], [0.1], [5.0], [1.9], [0.8], [-0.1], [0.7], [-0.2], [2.0], [2.1], [0.5], [0.2], [0.8]]}

Sum of the work: 28.5 kcal/mol. Energy above the relaxed shape: 28.5 kcal/mol

NCCc1ccc([N+](=O)[O-])cc1

{"atoms": ["N", "C", "C", "C", "C", "C", "C", "N", "O", "O", "C", "C", "H", "H", "H", "H", "H", "H", "H", "H", "H", "H"],
 "positions": [[-0.018, 2.829, 0.67], [1.179, 2.155, 1.163], [1.714, 1.19, 0.106], [0.667, 0.093, -0.271], [0.636, -1.009, 0.677], [-0.297, -2.012, 0.459], [-1.137, -1.902, -0.638], [-2.132, -2.953, -0.878], [-2.86, -2.834, -1.852], [-2.174, -3.885, -0.088], [-1.068, -0.833, -1.517], [-0.126, 0.16, -1.279], [-0.318, 3.536, 1.326], [-0.782, 2.17, 0.585], [1.935, 2.913, 1.361], [1.018, 1.602, 2.097], [2.653, 0.763, 0.462], [1.918, 1.752, -0.805], [1.301, -1.081, 1.528], [-0.381, -2.865, 1.113], [-1.738, -0.791, -2.36], [-0.059, 1.006, -1.949]],
 "relaxed_positions": [[-0.018, 2.829, 0.67], [1.179, 2.155, 1.163], [1.714, 1.19, 0.106], [0.736, 0.087, -0.183], [0.636, -1.009, 0.677], [-0.297, -2.012, 0.459], [-1.137, -1.902, -0.638], [-2.132, -2.953, -0.878], [-2.86, -2.834, -1.852], [-2.174, -3.885, -0.088], [-1.068, -0.833, -1.517], [-0.126, 0.16, -1.279], [-0.318, 3.536, 1.326], [-0.782, 2.17, 0.585], [1.935, 2.913, 1.361], [1.018, 1.602, 2.097], [2.653, 0.763, 0.462], [1.918, 1.752, -0.805], [1.301, -1.081, 1.528], [-0.381, -2.865, 1.113], [-1.738, -0.791, -2.36], [-0.059, 1.006, -1.949]],
 "forces": [[0.3, -0.3, 0.0], [-2.5, -4.1, -2.2], [-22.5, -6.2, -19.3], [123.1, -9.4, 158.5], [-22.9, 7.1, -33.5], [13.6, 3.6, 12.9], [-5.2, 8.3, -13.7], [-0.2, 0.0, -0.5], [-0.5, -0.1, -0.5], [0.4, 0.2, 0.3], [-13.4, -17.7, -0.4], [-68.0, 15.4, -95.7], [-0.4, 0.5, 0.3], [0.5, 0.2, 0.2], [0.8, 0.2, 0.0], [-0.2, 0.3, 0.3], [-3.7, -5.5, -1.8], [3.1, 3.2, 0.8], [0.9, 5.6, -4.0], [-0.6, -0.6, -0.1], [-0.2, -0.5, 0.6], [-2.2, -0.3, -2.2]],
 "work": [[0.0], [0.0], [0.0], [11.2], [0.0], [0.0], [0.0], [0.0], [0.0], [0.0], [0.0], [0.0], [0.0], [0.0], [0.0], [0.0], [0.0], [0.0], [0.0], [0.0], [0.0], [0.0]]}

Sum of the work: 11.2 kcal/mol. Energy above the relaxed shape: 10.5 kcal/mol